**Bonds broken and formed (computed, gas phase, 298.15 K, bond dissociation enthalpies in kJ/mol, from a machine-learned potential, ±2 kJ/mol)**

C=CC([SiH3])OC#N + methane, C -> acetonitrile, CC#N + C=CC(O)[SiH3]
Broken: C-O in C=CC([SiH3])OC#N 414.1, C-H in methane, C 438.0
Formed: C-C in acetonitrile, CC#N 511.7, O-H in C=CC(O)[SiH3] 401.5
ΔH = 852.1 - 913.2 = -61.1 kJ/mol

C#CCc1ncccn1 + hydrogen fluoride, F -> FCc1ncccn1 + acetylene, C#C
Broken: C-C in C#CCc1ncccn1 474.8, F-H in hydrogen fluoride, F 570.3
Formed: C-F in FCc1ncccn1 414.6, C-H in acetylene, C#C 557.2
ΔH = 1045.1 - 971.8 = 73.3 kJ/mol

CCOCC(F)(F)F + methane, C -> COCC(F)(F)F + ethane, CC
Broken: O-C in CCOCC(F)(F)F 363.6, C-H in methane, C 438.0
Formed: O-C in COCC(F)(F)F 353.5, C-H in ethane, CC 422.8
ΔH = 801.6 - 776.3 = 25.3 kJ/mol

CC1C=CCOO1 + hydrogen chloride, Cl -> CC1C=CC(Cl)OO1 + hydrogen, [H][H]
Broken: C-H in CC1C=CCOO1 346.2, Cl-H in hydrogen chloride, Cl 431.1
Formed: C-Cl in CC1C=CC(Cl)OO1 288.7, H-H in hydrogen, [H][H] 435.4
ΔH = 777.3 - 724.1 = 53.2 kJ/mol